# Bonds broken and formed (computed, isolated molecules, 298.15 K, bond dissociation enthalpies in kJ/mol, from a machine-learned potential, ±2 kJ/mol)

ClC1NC1C1CCC1 + hydrogen sulfide, S -> SC1NC1Cl + cyclobutane, C1CCC1: ΔH 39.1 kJ/mol
  broken: C-C in ClC1NC1C1CCC1 413.8, S-H in hydrogen sulfide, S 380.5
  formed: C-S in SC1NC1Cl 337.6, C-H in cyclobutane, C1CCC1 417.6

ClC1NC1c1cccs1 + chlorine, ClCl -> ClC1NC1(Cl)c1cccs1 + hydrogen chloride, Cl: ΔH -112.7 kJ/mol
  broken: C-H in ClC1NC1c1cccs1 398.3, Cl-Cl in chlorine, ClCl 242.0
  formed: C-Cl in ClC1NC1(Cl)c1cccs1 321.9, H-Cl in hydrogen chloride, Cl 431.1